Electron affinities of radicals, computed (gas phase, 298.15 K, from a machine-learned potential, ±0.02 eV)

radical,anion,electron affinity (eV)
C1CC2COCC2[N]1,C1CC2COCC2[N-]1,0.964
CC1[CH]C(=O)N(S)C1,CC1[CH-]C(=O)N(S)C1,1.848
CC1CC(=O)N([S])C1,CC1CC(=O)N([S-])C1,2.049
[O]CCC1CSCS1,[O-]CCC1CSCS1,2.295
Cc1nncc(C[O])n1,Cc1nncc(C[O-])n1,2.669
[O]P(=O)(O)OCC(=O)O,O=C(O)COP(=O)([O-])O,5.136